Bond dissociation enthalpies of C#CCCC(C)=NO (calculated, gas phase, 298.15 K, ±0.02 eV):

bond: radicals formed, bond dissociation enthalpy (eV)
- N-O: C#CCCC(C)=[N] + [OH], 2.692
- C-C: C#C[CH2] + [CH2]C(C)=NO, 2.839
- O-H: C#CCCC(C)=N[O] + [H], 3.695
- C-H: C#CC[CH]C(C)=NO + [H], 3.790
- C-H: C#C[CH]CC(C)=NO + [H], 3.874
- C-H: C#CCCC([CH2])=NO + [H], 3.884
- C-C: C#CC[CH2] + C[C]=NO, 4.213
- C-C: C#CCC[C]=NO + [CH3], 4.219
- C-C: [C]#C + [CH2]CC(C)=NO, 5.457
- C-H: [C]#CCCC(C)=NO + [H], 5.778